# Enthalpies of isomers, calculated (gas phase, 298.15 K)

## C7H12O3 (±0.8 kJ/mol)

isomer	ΔH relative to the lowest isomer listed (kJ/mol)
O=C[C@H](O)[C@H](O)CC1CC1	0
O=C[C@H](O)[C@@H](O)CC1CC1	2

## C14H15NO (±3 kJ/mol)

isomer	ΔH relative to the lowest isomer listed (kJ/mol)
COc1ccc(-c2ccc(CN)cc2)cc1	0
CC(=O)N/C=C/C=C/C=C/c1ccccc1	28
Nc1ccc([C@H]2CC[C@@H]2c2ccco2)cc1	74
C=C/C=C(/C(=C)C)C(=O)c1ccc(N)cc1	80
C#CC/C=C/[C@H](OC=C)c1ccc(N)cc1	271

## C8H11FO (±0.8 kJ/mol)

isomer	ΔH relative to the lowest isomer listed (kJ/mol)
FC/C=C/[C@H]1C[C@@H]1[C@@H]1CO1	0
FC/C=C/[C@H]1C[C@@H]1[C@H]1CO1	1
FC/C=C/[C@H]1C[C@H]1[C@@H]1CO1	3
FC/C=C\[C@H]1C[C@H]1[C@H]1CO1	5

## C10H9N5O4 (±3 kJ/mol)

isomer	ΔH relative to the lowest isomer listed (kJ/mol)
O=C(O)NC(=O)c1cccc([C@H](O)c2nn[nH]n2)c1	0
O=C(Nc1cncc(NO)c1)c1ccn(C(=O)O)n1	112
COc1nc(C#N)nnc1OCN(C)C#CC(=O)O	364
COc1coc(NC(=O)CN)c1C#Cc1nnno1	459

## C12H11NO2 (±3 kJ/mol)

isomer	ΔH relative to the lowest isomer listed (kJ/mol)
C=C[C@H](OC(C)=O)c1ccc(C#N)cc1	0
C=CCOC(=O)Cc1ccc(C#N)cc1	12
C=C[C@H](OC(=O)CC#N)c1ccccc1	24
CC(=O)C[C@H]1O[C@H]1c1ccc(C#N)cc1	75
C=C/C=C/C(=C)c1ccc([N+](=O)[O-])cc1	341
C=CC(=C)/C=C/c1ccc([N+](=O)[O-])cc1	346

## C13H11NO3 (±1.1 kJ/mol)

isomer	ΔH relative to the lowest isomer listed (kJ/mol)
N#Cc1ccc([C@H]2CC[C@@H](C(=O)O)C2=O)cc1	0
N#Cc1ccc([C@H]2CC[C@H](C(=O)O)C2=O)cc1	1

## C8H11FO2 (±0.9 kJ/mol)

isomer	ΔH relative to the lowest isomer listed (kJ/mol)
C=C(C)COC(=O)/C=C/CF	0
C=C(C)COC(=O)/C=C\CF	3

## C11H14FNO2S2 (±3 kJ/mol)

isomer	ΔH relative to the lowest isomer listed (kJ/mol)
NS(=O)(=O)[C@]12CCC[C@H]1c1c(csc1F)CC2	0
O=S(=O)(C[C@]1(F)CCCCS1)c1ccccn1	47
O[C@](F)(c1ccoc1)[C@]12CCSC[C@H]1CSN2	68